Computed conformers (gas phase, atoms numbered as in the SMILES, hydrogens last, machine-learned potential, ±0.004 eV):

CCOc1ncccc1/C(=C\CN(CNO)c1nnon1)SC

conformer: shape | relative energy (eV)
1: C1-C2-O3-C4 170°; C2-O3-C4-N5 4°; C8-C9-C10-C11 84°; C10-C11-C12-N13 76°; C11-C12-N13-C14 76° | 0.000
2: C1-C2-O3-C4 -179°; C2-O3-C4-N5 -2°; C8-C9-C10-C11 -121°; C10-C11-C12-N13 136°; C11-C12-N13-C14 -82° | 0.018
3: C1-C2-O3-C4 179°; C2-O3-C4-N5 -4°; C8-C9-C10-C11 -125°; C10-C11-C12-N13 30°; C11-C12-N13-C14 62° | 0.088
4: C1-C2-O3-C4 82°; C2-O3-C4-N5 3°; C8-C9-C10-C11 102°; C10-C11-C12-N13 104°; C11-C12-N13-C14 64° | 0.154
5: C1-C2-O3-C4 -178°; C2-O3-C4-N5 -6°; C8-C9-C10-C11 65°; C10-C11-C12-N13 120°; C11-C12-N13-C14 135° | 0.190

N#CO[C@@H](F)[C@@H]1CC[C@@H](C#CN2CC[C@@H]3NCCC[C@H]32)O1

1: C2-O3-C4-F5 79°; O3-C4-C6-C7 -174°; C14 on C15 equatorial; N12 on C20 equatorial | 0.000
2: C2-O3-C4-F5 75°; O3-C4-C6-C7 65°; C14 on C15 equatorial; N12 on C20 equatorial | 0.042
3: C2-O3-C4-F5 71°; O3-C4-C6-C7 -72° | 0.122
4: C2-O3-C4-F5 -69°; O3-C4-C6-C7 53°; C14 on C15 equatorial; N12 on C20 equatorial | 0.155

N#CO[C@@H](F)[C@@H]1CC[C@@H](C#CN2CC[C@H]3NCCC[C@@H]32)O1

1: C2-O3-C4-F5 73°; O3-C4-C6-C7 -72°; C14 on C15 equatorial; N12 on C20 equatorial | 0.000
2: C2-O3-C4-F5 71°; O3-C4-C6-C7 -71°; C14 on C15 equatorial; N12 on C20 equatorial | 0.024
3: C2-O3-C4-F5 71°; O3-C4-C6-C7 -71°; C14 on C15 equatorial; N12 on C20 equatorial | 0.025
4: C2-O3-C4-F5 77°; O3-C4-C6-C7 -178°; C14 on C15 equatorial; N12 on C20 equatorial | 0.035
5: C2-O3-C4-F5 164°; O3-C4-C6-C7 -70°; C14 on C15 equatorial; N12 on C20 equatorial | 0.057

N#CO[C@@H](F)[C@@H]1CC[C@H](C#CN2CC[C@H]3NCCC[C@H]32)O1

1: C2-O3-C4-F5 92°; O3-C4-C6-C7 174°; C14 on C15 equatorial; N12 on C20 axial | 0.000
2: C2-O3-C4-F5 98°; O3-C4-C6-C7 175°; C14 on C15 axial; N12 on C20 equatorial | 0.134
3: C2-O3-C4-F5 69°; O3-C4-C6-C7 -72°; C14 on C15 equatorial; N12 on C20 axial | 0.147
4: C2-O3-C4-F5 69°; O3-C4-C6-C7 -68°; C14 on C15 axial; N12 on C20 equatorial | 0.262